Calculated bond dissociation enthalpies (isolated molecules, 298.15 K, some bonds left out, ±3 kJ/mol)

**COC(NCN(CF)c1nnco1)c1[nH]nnc1SC**

| bond | radicals formed | bond dissociation enthalpy (kJ/mol) |
| --- | --- | --- |
| C-O | methyl radical, [CH3] + CSc1nn[nH]c1C([O])NCN(CF)c1nnco1 | 360.6 |
| C-O | methoxy radical, C[O] + CSc1nn[nH]c1[CH]NCN(CF)c1nnco1 | 302.6 |
| C-N | CO[CH]c1[nH]nnc1SC + [NH]CN(CF)c1nnco1 | 314.8 |
| C-N | COC([NH])c1[nH]nnc1SC + [CH2]N(CF)c1nnco1 | 352.2 |
| C-N | [CH2]NC(OC)c1[nH]nnc1SC + FC[N]c1nnco1 | 315.4 |
| C-N | COC(NC[N]c1nnco1)c1[nH]nnc1SC + [CH2]F | 352.7 |
| C-F | [CH2]N(CNC(OC)c1[nH]nnc1SC)c1nnco1 + fluorine atom, [F] | 454.5 |
| C-N | COC(NC[N]CF)c1[nH]nnc1SC + [c]1nnco1 | 470.9 |
| C-C | CO[CH]NCN(CF)c1nnco1 + CSc1[c][nH]nn1 | 465.0 |
| C-S | COC(NCN(CF)c1nnco1)c1[c]nn[nH]1 + C[S] | 394.4 |
| C-S | COC(NCN(CF)c1nnco1)c1[nH]nnc1[S] + methyl radical, [CH3] | 280.8 |
| C-H | [CH2]OC(NCN(CF)c1nnco1)c1[nH]nnc1SC + hydrogen atom, [H] | 407.9 |
| C-H | CO[C](NCN(CF)c1nnco1)c1[nH]nnc1SC + hydrogen atom, [H] | 346.1 |
| N-H | COC([N]CN(CF)c1nnco1)c1[nH]nnc1SC + hydrogen atom, [H] | 430.0 |
| C-H | COC(N[CH]N(CF)c1nnco1)c1[nH]nnc1SC + hydrogen atom, [H] | 396.7 |
| C-H | COC(NCN([CH]F)c1nnco1)c1[nH]nnc1SC + hydrogen atom, [H] | 415.5 |
| C-H | COC(NCN(CF)c1nn[c]o1)c1[nH]nnc1SC + hydrogen atom, [H] | 507.5 |
| N-H | COC(NCN(CF)c1nnco1)C1=C(SC)N=N[N]1 + hydrogen atom, [H] | 407.5 |
| C-H | [CH2]Sc1nn[nH]c1C(NCN(CF)c1nnco1)OC + hydrogen atom, [H] | 399.5 |

**COC(NN)Sc1nccc2cc(CCO)c(CO)cc12**

| bond | radicals formed | bond dissociation enthalpy (kJ/mol) |
| --- | --- | --- |
| C-N | CO[CH]Sc1nccc2cc(CCO)c(CO)cc12 + [NH]N | 276.2 |
| N-N | COC([NH])Sc1nccc2cc(CCO)c(CO)cc12 + amino radical, [NH2] | 265.9 |
| C-S | CO[CH]NN + OCCc1cc2ccnc([S])c2cc1CO | 287.0 |
| C-S | COC([S])NN + OCCc1cc2ccn[c]c2cc1CO | 351.3 |
| C-C | COC(NN)Sc1nccc2c[c]c(CO)cc12 + [CH2]CO | 438.9 |
| C-C | [CH2]c1cc2ccnc(SC(NN)OC)c2cc1CO + [CH2]O | 313.8 |
| C-O | [CH2]Cc1cc2ccnc(SC(NN)OC)c2cc1CO + hydroxyl radical, [OH] | 385.0 |
| C-C | COC(NN)Sc1nccc2cc(CCO)[c]cc12 + [CH2]O | 407.3 |
| C-O | [CH2]c1cc2c(SC(NN)OC)nccc2cc1CCO + hydroxyl radical, [OH] | 338.4 |
| C-H | [CH2]OC(NN)Sc1nccc2cc(CCO)c(CO)cc12 + hydrogen atom, [H] | 405.0 |
| C-H | CO[C](NN)Sc1nccc2cc(CCO)c(CO)cc12 + hydrogen atom, [H] | 385.4 |
| N-H | COC([N]N)Sc1nccc2cc(CCO)c(CO)cc12 + hydrogen atom, [H] | 335.0 |
| N-H | COC(N[NH])Sc1nccc2cc(CCO)c(CO)cc12 + hydrogen atom, [H] | 345.3 |
| C-H | COC(NN)Sc1n[c]cc2cc(CCO)c(CO)cc12 + hydrogen atom, [H] | 454.3 |
| C-H | COC(NN)Sc1nc[c]c2cc(CCO)c(CO)cc12 + hydrogen atom, [H] | 477.3 |
| C-H | COC(NN)Sc1nccc2[c]c(CCO)c(CO)cc12 + hydrogen atom, [H] | 471.4 |
| C-H | COC(NN)Sc1nccc2cc([CH]CO)c(CO)cc12 + hydrogen atom, [H] | 376.5 |
| C-H | COC(NN)Sc1nccc2cc(C[CH]O)c(CO)cc12 + hydrogen atom, [H] | 396.3 |
| O-H | COC(NN)Sc1nccc2cc(CC[O])c(CO)cc12 + hydrogen atom, [H] | 431.8 |
| C-H | COC(NN)Sc1nccc2cc(CCO)c([CH]O)cc12 + hydrogen atom, [H] | 357.0 |
| O-H | COC(NN)Sc1nccc2cc(CCO)c(C[O])cc12 + hydrogen atom, [H] | 445.5 |
| C-H | COC(NN)Sc1nccc2cc(CCO)c(CO)[c]c12 + hydrogen atom, [H] | 468.4 |

**COC(O)C(C)c1ncnn1C(N)=O**

| bond | radicals formed | bond dissociation enthalpy (kJ/mol) |
| --- | --- | --- |
| C-O | methyl radical, [CH3] + CC(c1ncnn1C(N)=O)C([O])O | 357.5 |
| C-O | methoxy radical, C[O] + CC([CH]O)c1ncnn1C(N)=O | 375.7 |
| C-O | CO[CH]C(C)c1ncnn1C(N)=O + hydroxyl radical, [OH] | 427.1 |
| C-C | COC(O)[CH]c1ncnn1C(N)=O + methyl radical, [CH3] | 343.7 |
| C-C | C[CH]C(O)OC + NC(=O)n1[c]ncn1 | 480.7 |
| C-N | COC(O)C(C)C1=NC=N[N]1 + N[C]=O | 416.5 |
| C-N | COC(O)C(C)c1ncnn1[C]=O + amino radical, [NH2] | 447.2 |
| C-H | [CH2]OC(O)C(C)c1ncnn1C(N)=O + hydrogen atom, [H] | 406.6 |
| C-H | CO[C](O)C(C)c1ncnn1C(N)=O + hydrogen atom, [H] | 399.5 |
| O-H | COC([O])C(C)c1ncnn1C(N)=O + hydrogen atom, [H] | 453.8 |
| C-H | COC(O)[C](C)c1ncnn1C(N)=O + hydrogen atom, [H] | 390.8 |
| C-H | [CH2]C(c1ncnn1C(N)=O)C(O)OC + hydrogen atom, [H] | 428.8 |
| C-H | COC(O)C(C)c1n[c]nn1C(N)=O + hydrogen atom, [H] | 495.1 |
| N-H | COC(O)C(C)c1ncnn1C([NH])=O + hydrogen atom, [H] | 490.0 |

**COC(O)CC1CSCSC1**

| bond | radicals formed | bond dissociation enthalpy (kJ/mol) |
| --- | --- | --- |
| C-O | methyl radical, [CH3] + [O]C(O)CC1CSCSC1 | 350.2 |
| C-O | methoxy radical, C[O] + O[CH]CC1CSCSC1 | 379.0 |
| C-O | CO[CH]CC1CSCSC1 + hydroxyl radical, [OH] | 410.8 |
| C-C | CO[CH]O + [CH2]C1CSCSC1 | 371.1 |
| C-C | [CH2]C(O)OC + [CH]1CSCSC1 | 363.4 |
| C-H | [CH2]OC(O)CC1CSCSC1 + hydrogen atom, [H] | 407.1 |
| C-H | CO[C](O)CC1CSCSC1 + hydrogen atom, [H] | 401.7 |
| O-H | COC([O])CC1CSCSC1 + hydrogen atom, [H] | 440.5 |
| C-H | COC(O)[CH]C1CSCSC1 + hydrogen atom, [H] | 418.1 |
| C-H | COC(O)C[C]1CSCSC1 + hydrogen atom, [H] | 390.6 |
| C-H | COC(O)CC1[CH]SCSC1 + hydrogen atom, [H] | 398.0 |
| C-H | COC(O)CC1CS[CH]SC1 + hydrogen atom, [H] | 371.0 |